# Tautomeric equilibria (computed, gas phase, 298.15 K, from a machine-learned potential, ±0.02 eV)

| tautomer A | tautomer B | ΔH (A to B) (eV) | ΔG (A to B) (eV) |
| --- | --- | --- | --- |
| C=CC(C)N=CC=[N+]([O-])O | C=CC(C)NC=C[N+](=O)[O-] | -0.425 | -0.431 |
| C=CC(C)NC=C=[N+]([O-])O | C=CC(C)NC=C[N+](=O)[O-] | -2.021 | -1.964 |
| C=CC(C)N=CC[N+](=O)[O-] | C=CC(C)NC=C[N+](=O)[O-] | -0.260 | -0.218 |
| NC(O)=COCCO | NC(=O)COCCO | -1.025 | -1.038 |
| N=C(O)COCCO | NC(=O)COCCO | -0.612 | -0.595 |